Distorted molecules: computed positions (Å) and forces (meV/Å, ±9); atoms in the order of the SMILES, hydrogens last

**C=C[C@H](C=O)N/C=C/c1ccncc1**

Energy above the relaxed shape: 2016 meV

C1: at (2.207, -0.825, -2.052); force (-55, 1601, 1619)
C2: at (2.499, 0.421, -1.619); force (-363, -1418, 2003)
C3: at (2.447, 0.744, -0.091); force (-2352, 2863, -1424)
C4: at (3.762, 1.176, 0.412); force (-851, 802, -4374)
O5: at (4.301, 0.709, 1.314); force (2277, -2086, 4949)
N6: at (1.864, -0.193, 0.777); force (1730, -103, -1021)
C7: at (0.591, -0.437, 0.913); force (-5823, -382, 289)
C8: at (-0.441, 0.119, 0.118); force (2517, -1654, 2626)
C9: at (-1.813, -0.094, 0.388); force (-3451, -407, -1175)
C10: at (-2.387, -0.969, 1.346); force (-2955, 3664, -4411)
C11: at (-3.804, -1.077, 1.370); force (552, -1106, 2483)
N12: at (-4.670, -0.437, 0.623); force (531, -206, -640)
C13: at (-4.083, 0.294, -0.355); force (-6459, 1394, -1883)
C14: at (-2.818, 0.528, -0.542); force (5481, -965, 2268)
H15: at (1.866, -1.604, -1.356); force (317, 389, -573)
H16: at (2.217, -0.931, -3.089); force (-47, -806, -1410)
H17: at (2.765, 1.242, -2.258); force (84, 86, -264)
H18: at (1.839, 1.762, 0.004); force (685, -1585, -380)
H19: at (4.312, 1.824, -0.258); force (42, 969, -456)
H20: at (2.465, -0.456, 1.489); force (1272, -757, 1505)
H21: at (0.219, -1.137, 1.786); force (1333, 1505, -1767)
H22: at (-0.178, 0.703, -0.706); force (334, 899, -1149)
H23: at (-1.779, -1.439, 1.946); force (2589, -2732, 3368)
H24: at (-4.247, -1.710, 2.194); force (478, 629, -1021)
H25: at (-4.905, 0.801, -1.098); force (2176, -1170, 1808)
H26: at (-2.395, 1.182, -1.252); force (-45, 575, -973)

**C=C(C)CC(=O)C[C@H](O)c1ccc(F)cc1**

Energy above the relaxed shape: 984 meV

C1: at (-2.932, 1.574, 1.405); force (-15, 12, 14)
C2: at (-1.797, 1.876, 2.039); force (-41, 29, 23)
C3: at (-1.544, 1.511, 3.471); force (21, 0, -20)
C4: at (-0.676, 2.600, 1.331); force (-117, -331, -132)
C5: at (0.477, 1.644, 1.098); force (1487, 801, 382)
O6: at (1.423, 1.595, 1.860); force (104, 188, 1106)
C7: at (0.574, 0.804, -0.086); force (-7467, -2061, -698)
C8: at (1.349, -0.436, -0.055); force (1579, -149, 207)
O9: at (2.681, 0.031, -0.078); force (1214, -536, 27)
C10: at (1.131, -1.363, -1.223); force (-215, 127, -32)
C11: at (0.004, -2.184, -1.249); force (9, -1, 5)
C12: at (-0.243, -3.028, -2.325); force (6, 10, 18)
C13: at (0.662, -3.037, -3.371); force (-3, -4, -18)
F14: at (0.435, -3.853, -4.415); force (3, 13, 13)
C15: at (1.792, -2.242, -3.376); force (-8, -22, 21)
C16: at (2.022, -1.402, -2.291); force (50, 56, 4)
H17: at (-3.730, 1.048, 1.911); force (8, -4, -4)
H18: at (-3.095, 1.857, 0.374); force (3, -3, -4)
H19: at (-2.379, 0.952, 3.886); force (-8, -3, 2)
H20: at (-0.636, 0.914, 3.570); force (-10, 8, 1)
H21: at (-1.393, 2.410, 4.071); force (-1, 0, 0)
H22: at (-1.029, 2.983, 0.375); force (-7, -1, -26)
H23: at (-0.307, 3.422, 1.945); force (56, -66, -31)
H24: at (0.565, 1.332, -0.997); force (645, 788, -1131)
H25: at (-0.663, 0.380, -0.181); force (2841, 1066, 250)
H26: at (1.168, -0.996, 0.870); force (-145, 85, 10)
H27: at (2.770, 0.587, 0.703); force (14, -12, 19)
H28: at (-0.689, -2.174, -0.417); force (-6, 11, 6)
H29: at (-1.110, -3.672, -2.357); force (7, 1, 0)
H30: at (2.476, -2.290, -4.210); force (6, 4, -6)
H31: at (2.903, -0.779, -2.262); force (-14, -4, -2)

**N#C[C@](N)(CCl)CC(F)F**

Energy above the relaxed shape: 928 meV

N1: at (-2.416, 0.157, -1.274); force (-18, -238, -66)
C2: at (-1.315, 0.164, -0.916); force (1179, 1133, 712)
C3: at (0.124, 0.352, -0.329); force (-1963, 1242, -546)
N4: at (0.361, 1.610, 0.429); force (-71, -3629, 1464)
C5: at (1.063, 0.399, -1.513); force (-286, -1019, -914)
Cl6: at (0.840, 1.807, -2.597); force (-139, -312, 454)
C7: at (0.328, -0.865, 0.543); force (4208, -1366, -5422)
C8: at (-0.605, -1.245, 1.475); force (-4939, -713, 3961)
F9: at (-0.834, -0.211, 2.402); force (411, -580, -390)
F10: at (-0.201, -2.334, 2.201); force (12, 578, -463)
H11: at (-0.256, 1.567, 1.226); force (101, 53, 529)
H12: at (0.037, 2.349, -0.075); force (-815, 2565, -2055)
H13: at (0.912, -0.500, -2.127); force (120, 356, 89)
H14: at (2.069, 0.432, -1.170); force (732, 80, 309)
H15: at (0.487, -1.792, -0.172); force (-597, 1649, 1166)
H16: at (1.290, -0.784, 0.953); force (1322, 305, 1065)
H17: at (-1.626, -1.448, 1.084); force (745, -103, 109)

**CCCC(=N)CC(=O)O**

Energy above the relaxed shape: 173 meV

C1: at (0.916, 2.186, -0.164); force (-411, 372, -329)
C2: at (-0.527, 1.760, -0.419); force (-508, 153, 175)
C3: at (-0.620, 0.420, -1.173); force (179, 571, -470)
C4: at (-0.007, -0.714, -0.442); force (308, -45, 775)
N5: at (0.972, -1.408, -0.851); force (612, 51, -1299)
C6: at (-0.569, -1.002, 0.928); force (1811, 345, 1197)
C7: at (-0.319, -2.368, 1.606); force (357, -13, -802)
O8: at (-0.998, -2.745, 2.519); force (29, 132, 62)
O9: at (0.691, -3.088, 1.102); force (-679, -276, 1077)
H10: at (1.424, 2.275, -1.126); force (216, 3, 195)
H11: at (0.994, 3.140, 0.370); force (-182, -162, -250)
H12: at (1.408, 1.454, 0.451); force (397, -387, 121)
H13: at (-1.067, 2.520, -1.017); force (288, -352, 380)
H14: at (-1.050, 1.662, 0.545); force (17, 139, -319)
H15: at (-1.656, 0.132, -1.317); force (-328, 242, -198)
H16: at (-0.140, 0.543, -2.162); force (-228, -207, 380)
H17: at (1.287, -1.108, -1.797); force (-244, -286, 882)
H18: at (-1.597, -0.837, 0.948); force (-1874, 173, -63)
H19: at (-0.180, -0.231, 1.665); force (-178, -779, -852)
H20: at (1.028, -2.623, 0.322); force (418, 328, -663)